Tautomers, computed (gas phase, 298.15 K, ±0.6 kcal/mol):

tautomer A: tautomer B | ΔH (A to B) (kcal/mol) | ΔG (A to B) (kcal/mol) | B at equilibrium (%)
CC(=O)c1cccc(CCS)c1: C=C(O)c1cccc(CCS)c1 | 12.2 | 12.5 | <1
CC(=O)c1cccc(CC[N+](=O)[O-])c1: CC(=O)c1cccc(CC=[N+]([O-])O)c1 | 11.7 | 11.5 | <1
CC(=O)c1cccc(CC[N+](=O)[O-])c1: C=C(O)c1cccc(CC[N+](=O)[O-])c1 | 12.3 | 12.7 | <1
CC(=O)c1cccc(CC[N+](=O)[O-])c1: C=C(O)c1cccc(CC=[N+]([O-])O)c1 | 24.3 | 24.4 | <1